# Calculated effects of one substituent (gas phase, 298.15 K, from a machine-learned potential, ±0.03 eV)

## Bond dissociation enthalpy

substituent,molecule,product,bond dissociation enthalpy (eV)
phenyl,CC#CC1=CC(c2ccccc2)C1,CC#CC1=C[C](c2ccccc2)C1 + [H],3.373
acetamido,CC#CC1=CC(NC(C)=O)C1,CC#CC1=C[C](NC(C)=O)C1 + [H],3.570
2-hydroxyethyl,CC#CC1=CC(CCO)C1,CC#CC1=C[C](CCO)C1 + [H],3.622
hydroxymethyl,CC#CC1=CC(CO)C1,CC#CC1=C[C](CO)C1 + [H],3.744
H,CC#CC1=CCC1,CC#CC1=C[CH]C1 + [H],3.756
difluoromethyl,CC#CC1=CC(C(F)F)C1,CC#CC1=C[C](C(F)F)C1 + [H],3.829

## Hydrolysis of the C(=O)-O bond with O

substituent,molecule,product,reaction enthalpy (eV)
dimethylamino,COC(=O)c1cccc(N(C)C)c1,CN(C)c1cccc(C(=O)O)c1 + CO,0.209
amino,COC(=O)c1cccc(N)c1,CO + Nc1cccc(C(=O)O)c1,0.211
tert-butyl,COC(=O)c1cccc(C(C)(C)C)c1,CC(C)(C)c1cccc(C(=O)O)c1 + CO,0.211
cyclopropyl,COC(=O)c1cccc(C2CC2)c1,CO + O=C(O)c1cccc(C2CC2)c1,0.212
methyl,COC(=O)c1cccc(C)c1,CO + Cc1cccc(C(=O)O)c1,0.213
methoxy,COC(=O)c1cccc(OC)c1,CO + COc1cccc(C(=O)O)c1,0.213
phenyl,COC(=O)c1cccc(-c2ccccc2)c1,CO + O=C(O)c1cccc(-c2ccccc2)c1,0.215
fluoro,COC(=O)c1cccc(F)c1,CO + O=C(O)c1cccc(F)c1,0.222